**Calculated conformers of CO[C@]1(SC)O[C@@H](N)C[C@H]1COc1cccc2scnc12 (gas phase, atoms numbered as in the SMILES, hydrogens last, ±0.004 eV)**

conformer: shape | ΔE (eV)
1: C1-O2-C3-S4 75°; O2-C3-S4-C5 -159°; O6-C7-N8-H29 -64°; C9-C10-C11-O12 47°; C10-C11-O12-C13 178° | 0.000
2: C1-O2-C3-S4 73°; O2-C3-S4-C5 -150°; O6-C7-N8-H29 -63°; C9-C10-C11-O12 46°; C10-C11-O12-C13 -180° | 0.008
3: C1-O2-C3-S4 61°; O2-C3-S4-C5 51°; O6-C7-N8-H29 -60°; C9-C10-C11-O12 -161°; C10-C11-O12-C13 -171° | 0.100
4: C1-O2-C3-S4 65°; O2-C3-S4-C5 48°; O6-C7-N8-H29 -60°; C9-C10-C11-O12 54°; C10-C11-O12-C13 176° | 0.121
5: C1-O2-C3-S4 -65°; O2-C3-S4-C5 -55°; O6-C7-N8-H29 -55°; C9-C10-C11-O12 -62°; C10-C11-O12-C13 166°; hydrogen bond N8-H···N20 2.26 Å | 0.174